Conformers (computed, isolated molecules, atoms numbered as in the SMILES, hydrogens last, machine-learned potential, ±0.1 kcal/mol):

CCO[C@@H]1C[C@H]2CCN[C@@H](C=O)[C@@H]2S1:

conformer: shape | relative energy (kcal/mol)
1: C1-C2-O3-C4 179°; C2-O3-C4-C5 -176°; N9-C10-C11-O12 -17°; C5 on C6 equatorial; C11 on C10 equatorial; S14 on C13 equatorial | 0.00
2: C1-C2-O3-C4 72°; C2-O3-C4-C5 -179°; N9-C10-C11-O12 -16°; C5 on C6 equatorial; C11 on C10 equatorial; S14 on C13 equatorial | 1.35
3: C1-C2-O3-C4 178°; C2-O3-C4-C5 -88°; N9-C10-C11-O12 -16°; C5 on C6 equatorial; C11 on C10 equatorial; S14 on C13 equatorial | 2.82
4: C1-C2-O3-C4 176°; C2-O3-C4-C5 55°; N9-C10-C11-O12 -16°; C5 on C6 equatorial; C11 on C10 equatorial; S14 on C13 equatorial | 2.88

C(/CCC1COC1)=N/[C@@H]1CSC[C@@H]2CCCCC[C@H]21:

1: N8-C1-C2-C3 -162°; C1-C2-C3-C4 -178°; C2-C3-C4-C5 73°; C1-N8-C9-C10 -118°; N8 on C9 equatorial; C14 on C13 equatorial; C18 on C19 equatorial | 0.00
2: N8-C1-C2-C3 -92°; C1-C2-C3-C4 177°; C2-C3-C4-C5 -50°; C1-N8-C9-C10 -96°; N8 on C9 equatorial; C14 on C13 equatorial; C18 on C19 equatorial | 0.04
3: N8-C1-C2-C3 117°; C1-C2-C3-C4 66°; C2-C3-C4-C5 69°; C1-N8-C9-C10 -87°; N8 on C9 equatorial; C14 on C13 equatorial; C18 on C19 equatorial | 0.85
4: N8-C1-C2-C3 105°; C1-C2-C3-C4 -65°; C2-C3-C4-C5 -168°; C1-N8-C9-C10 -126° | 3.96
5: N8-C1-C2-C3 111°; C1-C2-C3-C4 179°; C2-C3-C4-C5 -73°; C1-N8-C9-C10 -76° | 4.24

C(/CCC1COC1)=N/[C@@H]1CSC[C@H]2CCCCC[C@H]21:

1: N8-C1-C2-C3 117°; C1-C2-C3-C4 175°; C2-C3-C4-C5 -75°; C1-N8-C9-C10 -80°; N8 on C9 axial; C14 on C13 equatorial; C18 on C19 axial | 0.00
2: N8-C1-C2-C3 -153°; C1-C2-C3-C4 66°; C2-C3-C4-C5 76°; C1-N8-C9-C10 -127° | 0.89
3: N8-C1-C2-C3 92°; C1-C2-C3-C4 57°; C2-C3-C4-C5 -80°; C1-N8-C9-C10 -144°; N8 on C9 axial; C14 on C13 equatorial; C18 on C19 axial | 0.90
4: N8-C1-C2-C3 -89°; C1-C2-C3-C4 -179°; C2-C3-C4-C5 75°; C1-N8-C9-C10 -100° | 1.20
5: N8-C1-C2-C3 -93°; C1-C2-C3-C4 -178°; C2-C3-C4-C5 71°; C1-N8-C9-C10 -94° | 2.57

CC(=O)N[C@H]1CC[C@@H](/C=C/c2ccsn2)CC1:

1: C1-C2-N4-C5 -178°; C2-N4-C5-C6 159°; C7-C8-C9-C10 3°; C9-C10-C11-C12 1°; N4 on C5 axial; C9 on C8 equatorial | 0.00
2: C1-C2-N4-C5 179°; C2-N4-C5-C6 159°; C7-C8-C9-C10 123°; C9-C10-C11-C12 3°; N4 on C5 axial; C9 on C8 equatorial | 0.12
3: C1-C2-N4-C5 180°; C2-N4-C5-C6 77°; C7-C8-C9-C10 2°; C9-C10-C11-C12 176°; N4 on C5 axial; C9 on C8 equatorial | 0.34
4: C1-C2-N4-C5 176°; C2-N4-C5-C6 157°; C7-C8-C9-C10 137°; C9-C10-C11-C12 -179°; N4 on C5 equatorial; C9 on C8 axial | 0.55
5: C1-C2-N4-C5 176°; C2-N4-C5-C6 157°; C7-C8-C9-C10 -13°; C9-C10-C11-C12 179°; N4 on C5 equatorial; C9 on C8 axial | 0.71

CC(=O)N[C@H]1CC[C@H](/C=C/c2ccsn2)CC1:

1: C1-C2-N4-C5 -178°; C2-N4-C5-C6 81°; C7-C8-C9-C10 120°; C9-C10-C11-C12 0°; N4 on C5 equatorial; C9 on C8 equatorial | 0.00
2: C1-C2-N4-C5 -177°; C2-N4-C5-C6 79°; C7-C8-C9-C10 119°; C9-C10-C11-C12 -179°; N4 on C5 equatorial; C9 on C8 equatorial | 0.52
3: C1-C2-N4-C5 -179°; C2-N4-C5-C6 81°; C7-C8-C9-C10 -3°; C9-C10-C11-C12 -3°; N4 on C5 equatorial; C9 on C8 equatorial | 0.65
4: C1-C2-N4-C5 179°; C2-N4-C5-C6 157°; C7-C8-C9-C10 -123°; C9-C10-C11-C12 178°; N4 on C5 equatorial; C9 on C8 equatorial | 0.78
5: C1-C2-N4-C5 13°; C2-N4-C5-C6 85°; C7-C8-C9-C10 119°; C9-C10-C11-C12 1°; N4 on C5 equatorial; C9 on C8 equatorial | 2.72

C=Cc1nc(CSc2ccccc2CO)n[nH]1:

1: C1-C2-C3-N4 -10°; N4-C5-C6-S7 42°; C5-C6-S7-C8 47°; C6-S7-C8-C9 54°; C12-C13-C14-O15 -95°; hydrogen bond O15-H···N4 1.99 Å | 0.00
2: C1-C2-C3-N4 -4°; N4-C5-C6-S7 94°; C5-C6-S7-C8 -38°; C6-S7-C8-C9 113°; C12-C13-C14-O15 -69°; hydrogen bond O15-H···N4 1.92 Å | 0.26
3: C1-C2-C3-N4 -179°; N4-C5-C6-S7 72°; C5-C6-S7-C8 40°; C6-S7-C8-C9 -115°; C12-C13-C14-O15 69°; hydrogen bond O15-H···N16 2.01 Å | 1.89